Calculated reaction enthalpies from bond strengths (gas phase, 298.15 K, bond dissociation enthalpies in kJ/mol, from a machine-learned potential, ±2 kJ/mol):

CC(=O)OCOCC=O + hydrogen peroxide (OO) -> O=CCOCO + peracetic acid (CC(=O)OO): ΔH -18.3 kJ/mol
  broken: C-O in CC(=O)OCOCC=O 377.0, O-O in hydrogen peroxide (OO) 209.5
  formed: C-O in O=CCOCO 413.2, O-O in peracetic acid (CC(=O)OO) 191.6

CC(=O)OCOCCO + hydrogen chloride (Cl) -> OCCOCCl + acetic acid (CC(=O)O): ΔH 1.2 kJ/mol
  broken: C-O in CC(=O)OCOCCO 376.5, Cl-H in hydrogen chloride (Cl) 431.1
  formed: C-Cl in OCCOCCl 349.1, O-H in acetic acid (CC(=O)O) 457.3

CC(=O)OCOCN + chlorine (ClCl) -> CC(=O)OC(Cl)OCN + hydrogen chloride (Cl): ΔH -133.0 kJ/mol
  broken: C-H in CC(=O)OCOCN 408.3, Cl-Cl in chlorine (ClCl) 242.0
  formed: C-Cl in CC(=O)OC(Cl)OCN 352.2, H-Cl in hydrogen chloride (Cl) 431.1

CC(=O)OCOCN(C)C + hydrogen peroxide (OO) -> CC(=O)OCO + CN(C)COO: ΔH -30.4 kJ/mol
  broken: C-O in CC(=O)OCOCN(C)C 368.0, O-O in hydrogen peroxide (OO) 209.5
  formed: C-O in CC(=O)OCO 421.3, O-O in CN(C)COO 186.6

CC(=O)OCOCS + hydrogen ([H][H]) -> acetaldehyde (CC=O) + OCOCS: ΔH 30.0 kJ/mol
  broken: C-O in CC(=O)OCOCS 405.8, H-H in hydrogen ([H][H]) 435.4
  formed: C-H in acetaldehyde (CC=O) 372.9, O-H in OCOCS 438.3

CC(=O)OCOC[N+](=O)[O-] + methane (C) -> COC[N+](=O)[O-] + methyl acetate (COC(C)=O): ΔH 54.2 kJ/mol
  broken: O-C in CC(=O)OCOC[N+](=O)[O-] 380.7, C-H in methane (C) 438.0
  formed: O-C in COC[N+](=O)[O-] 348.8, C-H in methyl acetate (COC(C)=O) 415.7